Vibrations (calculated, isolated molecules, harmonic)

COCCC[C@@H]([SiH3])Cl, C5H13ClOSi:

Vibrational wavenumbers, cm⁻¹: 40, 52, 99, 144, 157, 173, 187, 229, 272, 301, 349, 412, 535, 575, 634, 682, 778, 825, 892, 930, 940, 959, 962, 995, 1059, 1102, 1123, 1172, 1184, 1186, 1195, 1233, 1258, 1290, 1335, 1385, 1394, 1431, 1474, 1483, 1486, 1500, 1514, 1536, 2245, 2266, 2275, 2980, 2994, 3014, 3037, 3049, 3055, 3078, 3091, 3103, 3140
Zero-point energy: 4.698 eV
Entropy at 298.15 K (vibrations below 60 cm^-1 counted as 60): 435.7 J/(mol K)
Rotational constants (GHz): 1.946, 0.725, 0.634

COc1ccc([C@@H](Cl)CCC(C)(C)C)cc1, C14H21ClO:

Vibrational wavenumbers, cm⁻¹: 18, 28, 36, 79, 94, 111, 133, 160, 191, 209, 237, 248, 269, 276, 280, 291, 335, 345, 381, 409, 418, 436, 446, 458, 512, 550, 568, 643, 704, 741, 751, 789, 798, 824, 842, 854, 940, 947, 951, 954, 960, 980, 984, 1028, 1032, 1056, 1082, 1088, 1097, 1128, 1171, 1183, 1195, 1214, 1220, 1231, 1256, 1274, 1290, 1292, 1320, 1333, 1340, 1353, 1388, 1398, 1402, 1404, 1430, 1456, 1480, 1482, 1487, 1493, 1493, 1502, 1507, 1515, 1515, 1517, 1525, 1555, 1632, 1664, 3004, 3021, 3022, 3024, 3028, 3053, 3054, 3087, 3090, 3097, 3098, 3099, 3103, 3104, 3110, 3113, 3158, 3174, 3183, 3207, 3221
Zero-point energy: 8.757 eV
Entropy at 298.15 K (vibrations below 60 cm^-1 counted as 60): 556.9 J/(mol K)
Rotational constants (GHz): 0.592, 0.252, 0.199

COc1ccc(CC[C@@H](Cl)CC(=O)O)cc1, C12H15ClO3:

Vibrational wavenumbers, cm⁻¹: 18, 27, 32, 42, 84, 95, 121, 146, 188, 240, 246, 268, 279, 330, 353, 385, 407, 423, 453, 520, 528, 531, 580, 616, 647, 662, 709, 720, 751, 819, 830, 832, 853, 894, 912, 949, 975, 990, 1029, 1039, 1084, 1087, 1123, 1139, 1160, 1182, 1183, 1197, 1206, 1214, 1236, 1248, 1286, 1295, 1322, 1337, 1343, 1351, 1384, 1407, 1427, 1454, 1465, 1478, 1479, 1495, 1506, 1518, 1556, 1630, 1666, 1814, 3020, 3035, 3044, 3064, 3082, 3088, 3099, 3106, 3122, 3156, 3172, 3176, 3205, 3218, 3766
Zero-point energy: 6.890 eV
Entropy at 298.15 K (vibrations below 60 cm^-1 counted as 60): 537.4 J/(mol K)
Rotational constants (GHz): 0.690, 0.245, 0.213

COc1ccc(CC[C@@H](Cl)CN)cc1, C11H16ClNO:

Vibrational wavenumbers, cm⁻¹: 30, 36, 40, 90, 112, 138, 147, 204, 247, 255, 257, 306, 345, 354, 382, 410, 424, 470, 524, 557, 592, 646, 665, 722, 742, 812, 830, 831, 846, 868, 906, 936, 956, 976, 1000, 1018, 1032, 1083, 1101, 1123, 1140, 1178, 1182, 1196, 1201, 1214, 1235, 1249, 1278, 1290, 1331, 1336, 1347, 1375, 1384, 1398, 1418, 1454, 1476, 1480, 1487, 1495, 1506, 1518, 1555, 1629, 1665, 1667, 3018, 3022, 3041, 3047, 3076, 3090, 3091, 3098, 3100, 3158, 3166, 3176, 3204, 3219, 3508, 3596
Zero-point energy: 6.962 eV
Entropy at 298.15 K (vibrations below 60 cm^-1 counted as 60): 503.4 J/(mol K)
Rotational constants (GHz): 1.216, 0.264, 0.254

COc1ccc(CC[C@@H](Cl)N(C)C)cc1, C12H18ClNO:

Vibrational wavenumbers, cm⁻¹: 28, 35, 42, 85, 98, 129, 142, 195, 207, 214, 238, 248, 258, 317, 331, 362, 408, 416, 424, 451, 470, 524, 537, 578, 647, 665, 719, 735, 789, 825, 832, 845, 896, 951, 972, 976, 1011, 1032, 1069, 1077, 1084, 1119, 1126, 1147, 1171, 1183, 1185, 1194, 1212, 1214, 1234, 1237, 1287, 1296, 1335, 1342, 1362, 1370, 1376, 1433, 1443, 1454, 1477, 1480, 1487, 1489, 1497, 1506, 1510, 1513, 1518, 1528, 1555, 1629, 1665, 2997, 3002, 3019, 3045, 3063, 3087, 3087, 3095, 3099, 3109, 3126, 3129, 3141, 3157, 3167, 3176, 3205, 3216
Zero-point energy: 7.709 eV
Entropy at 298.15 K (vibrations below 60 cm^-1 counted as 60): 528.8 J/(mol K)
Rotational constants (GHz): 0.954, 0.251, 0.240

COc1ccc(CC[C@@H](Cl)S(C)(=O)=O)cc1, C11H15ClO3S:

Vibrational wavenumbers, cm⁻¹: 25, 30, 34, 56, 87, 125, 137, 162, 191, 201, 246, 253, 268, 295, 307, 347, 358, 401, 410, 424, 467, 504, 525, 534, 572, 646, 681, 720, 740, 766, 810, 824, 832, 841, 890, 952, 970, 973, 979, 982, 1026, 1034, 1083, 1097, 1128, 1178, 1182, 1183, 1196, 1206, 1214, 1236, 1244, 1288, 1316, 1337, 1343, 1352, 1376, 1383, 1392, 1454, 1458, 1464, 1480, 1485, 1496, 1507, 1517, 1556, 1629, 1665, 3021, 3050, 3054, 3066, 3089, 3096, 3101, 3114, 3160, 3168, 3170, 3174, 3190, 3206, 3219
Zero-point energy: 6.754 eV
Entropy at 298.15 K (vibrations below 60 cm^-1 counted as 60): 545.6 J/(mol K)
Rotational constants (GHz): 0.784, 0.206, 0.201